Bonds broken and formed, computed (isolated molecules, 298.15 K, bond dissociation enthalpies in kJ/mol, machine-learned potential, ±2 kJ/mol)

CSCCc1cccc(C=O)c1 + [H][H] (hydrogen) -> Cc1cccc(C=O)c1 + CSC (dimethyl sulfide): ΔH -36.9 kJ/mol
  broken: C-C in CSCCc1cccc(C=O)c1 294.5, H-H in [H][H] (hydrogen) 435.4
  formed: C-H in Cc1cccc(C=O)c1 375.7, C-H in CSC (dimethyl sulfide) 391.1